Computed reaction thermochemistry (isolated molecules, 298.15 K, machine-learned potential, ±1.1 kcal/mol)

{"reaction": "CC(=O)NC1CCCC2CC2(CCCc2ncco2)C1 + ClCl ⇌ CC(=O)NC1CC(Cl)CC2CC2(CCCc2ncco2)C1 + Cl", "type": "chlorination of a saturated carbon", "reaction_enthalpy_kcal_per_mol": -29.8, "delta_g_kcal_per_mol": -29.3}
{"reaction": "CC(=O)NC1CCCC2CC2(CCCc2ncco2)C1 + ClCl ⇌ CC(=O)NC1CCCC2CC2(CCCc2ncc(Cl)o2)C1 + Cl", "type": "chlorination of the aromatic ring", "reaction_enthalpy_kcal_per_mol": -25.7, "delta_g_kcal_per_mol": -24.5}
{"reaction": "CC(=O)NC1CCCC2CC2(CCCc2ncco2)C1 + ClCl ⇌ CC(=O)NC1CCCC2CC2(CCCc2nc(Cl)co2)C1 + Cl", "type": "chlorination of the aromatic ring", "reaction_enthalpy_kcal_per_mol": -28.3, "delta_g_kcal_per_mol": -27.6}
{"reaction": "CC(=O)NC1CCCC2CC2(CCCc2ncco2)C1 + ClCl ⇌ CC(=O)NC1CCCC2CC2(C(Cl)CCc2ncco2)C1 + Cl", "type": "chlorination of a saturated carbon", "reaction_enthalpy_kcal_per_mol": -32.6, "delta_g_kcal_per_mol": -31.7}
{"reaction": "CC(=O)NC1CCCCCC1NC(=O)NC1CCCCC1 + O ⇌ CC(=O)NC1CCCCCC1NC(=O)O + NC1CCCCC1", "type": "hydrolysis of the C(=O)-N bond", "reaction_enthalpy_kcal_per_mol": 4.0, "delta_g_kcal_per_mol": 1.5}
{"reaction": "CC(=O)NC1CCCCCC1NC(=O)NC1CCCCC1 + O ⇌ CC(=O)O + NC1CCCCCC1NC(=O)NC1CCCCC1", "type": "hydrolysis of the C(=O)-N bond", "reaction_enthalpy_kcal_per_mol": 8.3, "delta_g_kcal_per_mol": 6.3}
{"reaction": "CC(=O)NC1CCCCCC1NC(=O)NC1CCCCC1 + C ⇌ CC + O=CNC1CCCCCC1NC(=O)NC1CCCCC1", "type": "exchange of groups with methane", "reaction_enthalpy_kcal_per_mol": 12.9, "delta_g_kcal_per_mol": 11.5}
{"reaction": "CC(=O)NC1CCCCCC1NC(=O)NC1CCCCC1 + ClCl ⇌ O=C(CCl)NC1CCCCCC1NC(=O)NC1CCCCC1 + Cl", "type": "chlorination of a saturated carbon", "reaction_enthalpy_kcal_per_mol": -26.7, "delta_g_kcal_per_mol": -25.2}